**Torsional energies (calculated, isolated molecules, the rest relaxed at each angle, atoms numbered as in the SMILES, hydrogens last, machine-learned potential, ±0.4 kJ/mol)**

FC(F)(F)c1ccc(-c2ccncn2)cc1:

| C7-C8-C9-C10 angle (degrees) | energy (kJ/mol) |
| --- | --- |
| -150 | 0 |
| -120 | 9 |
| -90 | 17 |
| -60 | 9 |
| -30 | 0 |
| 0 | 1 |
| 30 | 0 |
| 60 | 9 |
| 90 | 17 |
| 120 | 9 |
| 150 | 0 |
| 180 | 1 |

C[S@@](=O)CN=C=S:

| C1-S2-C4-N5 angle (degrees) | energy (kJ/mol) |
| --- | --- |
| -150 | 11 |
| -120 | 18 |
| -90 | 8 |
| -60 | 0 |
| -30 | 8 |
| 0 | 17 |
| 30 | 12 |
| 60 | 2 |
| 90 | 6 |
| 120 | 17 |
| 150 | 15 |
| 180 | 7 |